Computed reaction enthalpies from bond strengths (gas phase, 298.15 K, bond dissociation enthalpies in kcal/mol, from a machine-learned potential, ±0.5 kcal/mol):

COCN=CC1CCC1 + hydrogen sulfide, S → mercaptocyclobutane, SC1CCC1 + C=NCOC
Broken: C-C in COCN=CC1CCC1 91.3, S-H in hydrogen sulfide, S 90.9
Formed: C-S in mercaptocyclobutane, SC1CCC1 76.6, C-H in C=NCOC 97.9
ΔH = 182.2 - 174.5 = 7.7 kcal/mol

COCN=CCC(C)=O + hydrogen bromide, Br → bromomethane, CBr + CC(=O)CC=NCO
Broken: C-O in COCN=CCC(C)=O 82.1, Br-H in hydrogen bromide, Br 87.2
Formed: C-Br in bromomethane, CBr 70.2, O-H in CC(=O)CC=NCO 104.4
ΔH = 169.3 - 174.6 = -5.3 kcal/mol

CS(=O)(=O)C=NCF + water, O → CS(=O)(=O)O + C=NCF
Broken: S-C in CS(=O)(=O)C=NCF 67.9, O-H in water, O 118.6
Formed: S-O in CS(=O)(=O)O 90.4, C-H in C=NCF 100.1
ΔH = 186.5 - 190.5 = -4.0 kcal/mol